Effects of one substituent, computed (gas phase, 298.15 K, machine-learned potential, ±0.02 eV):

Bond dissociation enthalpy:

substituent: molecule, product, bond dissociation enthalpy (eV)
methylsulfonyl: COCC(=O)CS(C)(=O)=O, COC[C]=O + [CH2]S(C)(=O)=O, 3.723
methoxycarbonyl: COCC(=O)CC(=O)OC, COC[C]=O + [CH2]C(=O)OC, 3.454
cyclopropyl: COCC(=O)CC1CC1, COC[C]=O + [CH2]C1CC1, 3.493
methylthio: COCC(=O)CSC, COC[C]=O + [CH2]SC, 3.326
carbamoyl: COCC(=O)CC(N)=O, COC[C]=O + [CH2]C(N)=O, 3.506
acetamido: COCC(=O)CNC(C)=O, COC[C]=O + [CH2]NC(C)=O, 3.414
amino: COCC(=O)CN, COC[C]=O + [CH2]N, 3.349
hydroxy: COCC(=O)CO, COC[C]=O + [CH2]O, 3.578
dimethylamino: COCC(=O)CN(C)C, COC[C]=O + [CH2]N(C)C, 3.207
acetoxy: COCC(=O)COC(C)=O, COC[C]=O + [CH2]OC(C)=O, 3.565
isopropyl: COCC(=O)CC(C)C, COC[C]=O + [CH2]C(C)C, 3.651
formyl: COCC(=O)CC=O, COC[C]=O + [CH2]C=O, 3.307
chloro: COCC(=O)CCl, COC[C]=O + [CH2]Cl, 3.436
cyano: COCC(=O)CC#N, COC[C]=O + [CH2]C#N, 3.250
mercapto: COCC(=O)CS, COC[C]=O + [CH2]S, 3.340
aminomethyl: COCC(=O)CCN, COC[C]=O + [CH2]CN, 3.712
vinyl: C=CCC(=O)COC, [CH2]C=C + COC[C]=O, 2.984
acetyl: COCC(=O)CC(C)=O, COC[C]=O + [CH2]C(C)=O, 3.400
bromo: COCC(=O)CBr, COC[C]=O + [CH2]Br, 3.524
hydroxymethyl: COCC(=O)CCO, COC[C]=O + [CH2]CO, 3.747
methyl: CCC(=O)COC, [CH2]C + COC[C]=O, 3.638
nitro: COCC(=O)C[N+](=O)[O-], COC[C]=O + [CH2][N+](=O)[O-], 3.512
phenyl: COCC(=O)Cc1ccccc1, COC[C]=O + [CH2]c1ccccc1, 3.119
trifluoromethyl: COCC(=O)CC(F)(F)F, COC[C]=O + [CH2]C(F)(F)F, 3.614
methoxy: COCC(=O)COC, [CH2]OC + COC[C]=O, 3.383
carboxy: COCC(=O)CC(=O)O, COC[C]=O + [CH2]C(=O)O, 3.440
H: COCC(C)=O, COC[C]=O + [CH3], 3.672
ethyl: CCCC(=O)COC, [CH2]CC + COC[C]=O, 3.644
ethynyl: C#CCC(=O)COC, C#C[CH2] + COC[C]=O, 3.081
benzyl: COCC(=O)CCc1ccccc1, COC[C]=O + [CH2]Cc1ccccc1, 3.694
tert-butyl: COCC(=O)CC(C)(C)C, COC[C]=O + [CH2]C(C)(C)C, 3.621
oxiranyl: COCC(=O)CC1CO1, COC[C]=O + [CH2]C1CO1, 3.516
fluoro: COCC(=O)CF, COC[C]=O + [CH2]F, 3.553

substituent: molecule, product, bond dissociation enthalpy (eV)
methoxycarbonyl: COC(=O)c1ccccc1CN, COC(=O)c1[c]cccc1CN + [H], 4.903
methylsulfonyl: CS(=O)(=O)c1ccccc1CN, CS(=O)(=O)c1[c]cccc1CN + [H], 4.943
nitro: NCc1ccccc1[N+](=O)[O-], NCc1ccc[c]c1[N+](=O)[O-] + [H], 4.989
tert-butyl: CC(C)(C)c1ccccc1CN, CC(C)(C)c1[c]cccc1CN + [H], 4.751
bromo: NCc1ccccc1Br, NCc1ccc[c]c1Br + [H], 4.929
fluoro: NCc1ccccc1F, NCc1ccc[c]c1F + [H], 4.988
vinyl: C=Cc1ccccc1CN, C=Cc1[c]cccc1CN + [H], 4.865
cyclopropyl: NCc1ccccc1C1CC1, NCc1ccc[c]c1C1CC1 + [H], 4.826
H: NCc1ccccc1 (aminomethylbenzene), NCc1c[c]ccc1 + [H], 4.876
phenyl: NCc1ccccc1-c1ccccc1, NCc1ccc[c]c1-c1ccccc1 + [H], 4.882
carboxy: NCc1ccccc1C(=O)O, NCc1ccc[c]c1C(=O)O + [H], 4.956
isopropyl: CC(C)c1ccccc1CN, CC(C)c1[c]cccc1CN + [H], 4.837
hydroxymethyl: NCc1ccccc1CO, NCc1ccc[c]c1CO + [H], 4.885
methylthio: CSc1ccccc1CN, CSc1[c]cccc1CN + [H], 4.900
acetoxy: CC(=O)Oc1ccccc1CN, CC(=O)Oc1[c]cccc1CN + [H], 4.960
ethyl: CCc1ccccc1CN, CCc1[c]cccc1CN + [H], 4.858
cyano: N#Cc1ccccc1CN, N#Cc1[c]cccc1CN + [H], 4.953
amino: NCc1ccccc1N, NCc1ccc[c]c1N + [H], 4.899
acetyl: CC(=O)c1ccccc1CN, CC(=O)c1[c]cccc1CN + [H], 4.814
methyl: Cc1ccccc1CN, Cc1[c]cccc1CN + [H], 4.873
dimethylamino: CN(C)c1ccccc1CN, CN(C)c1[c]cccc1CN + [H], 4.845
carbamoyl: NCc1ccccc1C(N)=O, NCc1ccc[c]c1C(N)=O + [H], 4.897
formyl: NCc1ccccc1C=O, NCc1ccc[c]c1C=O + [H], 4.899
trifluoromethyl: NCc1ccccc1C(F)(F)F, NCc1ccc[c]c1C(F)(F)F + [H], 4.928
mercapto: NCc1ccccc1S, NCc1ccc[c]c1S + [H], 4.910
methoxy: COc1ccccc1CN, COc1[c]cccc1CN + [H], 4.867
aminomethyl: NCc1ccccc1CN, NCc1[c]cccc1CN + [H], 4.862
hydroxy: NCc1ccccc1O, NCc1ccc[c]c1O + [H], 4.968
acetamido: CC(=O)Nc1ccccc1CN, CC(=O)Nc1[c]cccc1CN + [H], 4.907
ethynyl: C#Cc1ccccc1CN, C#Cc1[c]cccc1CN + [H], 4.930
benzyl: NCc1ccccc1Cc1ccccc1, NCc1ccc[c]c1Cc1ccccc1 + [H], 4.854
chloro: NCc1ccccc1Cl, NCc1ccc[c]c1Cl + [H], 4.951

Proton affinity:

substituent: molecule, product, proton affinity (eV)
aminomethyl: NCCNC(=O)C(N)C(=O)O, NCCNC(=[OH+])C(N)C(=O)O, 9.569
dimethylamino: CN(C)CNC(=O)C(N)C(=O)O, CN(C)CNC(=[OH+])C(N)C(=O)O, 9.350
trifluoromethyl: NC(C(=O)O)C(=O)NCC(F)(F)F, NC(C(=O)O)C(=[OH+])NCC(F)(F)F, 9.028
acetyl: CC(=O)CNC(=O)C(N)C(=O)O, CC(=O)CNC(=[OH+])C(N)C(=O)O, 9.172
methylsulfonyl: CS(=O)(=O)CNC(=O)C(N)C(=O)O, CS(=O)(=O)CNC(=[OH+])C(N)C(=O)O, 9.105
cyclopropyl: NC(C(=O)O)C(=O)NCC1CC1, NC(C(=O)O)C(=[OH+])NCC1CC1, 9.422
phenyl: NC(C(=O)O)C(=O)NCc1ccccc1, NC(C(=O)O)C(=[OH+])NCc1ccccc1, 9.397
methoxycarbonyl: COC(=O)CNC(=O)C(N)C(=O)O, COC(=O)CNC(=[OH+])C(N)C(=O)O, 9.356
carboxy: NC(C(=O)O)C(=O)NCC(=O)O, NC(C(=O)O)C(=[OH+])NCC(=O)O, 9.257
hydroxymethyl: NC(C(=O)O)C(=O)NCCO, NC(C(=O)O)C(=[OH+])NCCO, 9.439
methylthio: CSCNC(=O)C(N)C(=O)O, CSCNC(=[OH+])C(N)C(=O)O, 9.252
tert-butyl: CC(C)(C)CNC(=O)C(N)C(=O)O, CC(C)(C)CNC(=[OH+])C(N)C(=O)O, 9.422
nitro: NC(C(=O)O)C(=O)NC[N+](=O)[O-], NC(C(=O)O)C(=[OH+])NC[N+](=O)[O-], 8.831
amino: NCNC(=O)C(N)C(=O)O, NCNC(=[OH+])C(N)C(=O)O, 9.342
benzyl: NC(C(=O)O)C(=O)NCCc1ccccc1, NC(C(=O)O)C(=[OH+])NCCc1ccccc1, 9.475
acetamido: CC(=O)NCNC(=O)C(N)C(=O)O, CC(=O)NCNC(=[OH+])C(N)C(=O)O, 9.572
acetoxy: CC(=O)OCNC(=O)C(N)C(=O)O, CC(=O)OCNC(=[OH+])C(N)C(=O)O, 9.260
H: CNC(=O)C(N)C(=O)O, CNC(=[OH+])C(N)C(=O)O, 9.306
cyano: N#CCNC(=O)C(N)C(=O)O, N#CCNC(=[OH+])C(N)C(=O)O, 8.928
chloro: NC(C(=O)O)C(=O)NCCl, NC(C(=O)O)C(=[OH+])NCCl, 9.047
formyl: NC(C(=O)O)C(=O)NCC=O, NC(C(=O)O)C(=[OH+])NCC=O, 9.241
ethynyl: C#CCNC(=O)C(N)C(=O)O, C#CCNC(=[OH+])C(N)C(=O)O, 9.239
vinyl: C=CCNC(=O)C(N)C(=O)O, C=CCNC(=[OH+])C(N)C(=O)O, 9.328
ethyl: CCCNC(=O)C(N)C(=O)O, CCCNC(=[OH+])C(N)C(=O)O, 9.283
bromo: NC(C(=O)O)C(=O)NCBr, NC(C(=O)O)C(=[OH+])NCBr, 9.062
isopropyl: CC(C)CNC(=O)C(N)C(=O)O, CC(C)CNC(=[OH+])C(N)C(=O)O, 9.390
hydroxy: NC(C(=O)O)C(=O)NCO, NC(C(=O)O)C(=[OH+])NCO, 9.114
methyl: CCNC(=O)C(N)C(=O)O, CCNC(=[OH+])C(N)C(=O)O, 9.365
fluoro: NC(C(=O)O)C(=O)NCF, NC(C(=O)O)C(=[OH+])NCF, 8.999
methoxy: COCNC(=O)C(N)C(=O)O, COCNC(=[OH+])C(N)C(=O)O, 9.207
carbamoyl: NC(=O)CNC(=O)C(N)C(=O)O, NC(=O)CNC(=[OH+])C(N)C(=O)O, 9.378
mercapto: NC(C(=O)O)C(=O)NCS, NC(C(=O)O)C(=[OH+])NCS, 9.169